# Geometry, calculated (isolated molecules, Å, at the energy minimum)

40
C14H17F2N3O3S
C 0.2857 3.2392 -1.9890
H -1.3431 -1.5924 -0.9189
H 2.0792 -3.5244 -0.9179
H 1.9395 -0.8776 0.0723
S -0.5005 -3.8450 -1.3632
O 2.8811 -4.6705 0.4344
N 0.6122 2.8758 -3.1724
H 3.7314 -4.3663 0.7585
H 2.2809 0.0180 2.3892
O -1.4328 5.0722 -0.4489
C 0.3308 0.4151 0.5326
H 0.7934 1.4101 -4.2874
H -1.0014 0.2019 2.2358
H 1.0796 -3.6633 1.7709
H 0.2812 -1.5793 -1.6127
H 0.2733 4.3113 -1.8607
C 0.6357 1.2219 -0.5596
O 0.5903 1.4885 -3.3525
F -2.4206 2.2909 1.9174
C -1.1413 2.7593 0.0054
C -0.7239 0.7828 1.3677
H -0.7599 -4.5800 0.7650
C 0.2330 -2.0768 0.5154
C -1.9446 3.9989 -0.2186
C 0.9306 -3.4394 0.7164
H -3.7936 4.2061 0.8388
C -0.0785 2.3878 -0.8365
C -3.4584 3.9099 -0.1549
C 1.1143 -0.8511 0.7859
N 2.2315 -3.4374 0.0858
F -3.9045 2.6324 -0.4122
C -1.4305 1.9310 1.0825
H 1.4487 0.9419 -1.2120
H -3.8659 4.5877 -0.9017
N 0.0393 -4.4568 0.1532
H -0.5947 -2.0696 1.2320
H 2.3574 -1.7434 2.3116
H 0.9158 -0.9467 2.9504
C -0.3714 -2.0795 -0.8974
C 1.7009 -0.8832 2.1952
SMILES: C[C@H](c1cc(F)c(C(=O)CF)c(/C=N\O)c1)[C@H]1CSN[C@H]1NO

34
C11H13Cl2F3O4S
F -3.5237 -0.3085 -0.5348
F -3.6539 1.2931 -1.9517
C 1.6134 -2.0845 2.3131
H 1.3689 -1.7829 -0.6092
C 0.7064 -0.9238 -0.6538
C -1.1729 -0.0440 -1.9201
H -0.0325 1.6223 -2.7320
C -3.0410 0.8978 -0.8330
C 1.2070 0.2561 -1.5410
S 2.1366 -0.5193 1.6886
H 2.4256 -2.4025 2.9634
C -0.6806 -1.2881 -1.1698
H -1.4330 1.5528 2.7843
H 0.6474 2.0309 -0.3317
H -1.3685 -1.6261 -0.4044
C -0.4263 0.2248 1.4759
H 2.3262 1.4903 -0.0800
H 0.2900 0.0445 -3.4659
Cl -0.5214 -2.6059 -2.3700
H 1.4963 -2.7834 1.4902
O 3.2979 -0.7279 0.8769
O -1.1373 -0.7224 1.7386
O -1.7026 0.9042 -0.9636
C 1.3113 1.1711 -0.3017
H -1.9366 -0.2793 -2.6567
C -0.6511 1.5974 2.0329
H 0.2761 1.9721 2.4639
Cl 2.7444 0.0183 -2.3864
O 2.1831 0.4158 2.7760
H 0.6892 -1.9694 2.8690
H -0.9573 2.2718 1.2344
C 0.0816 0.5594 -2.5304
C 0.7987 0.0103 0.5932
F -3.3612 1.7352 0.1359
SMILES: CC(=O)[C@]1(S(C)(=O)=O)C[C@]2(Cl)C[C@H](OC(F)(F)F)[C@@H](Cl)[C@@H]21

34
C11H13Cl2F3O4S
C 0.7023 -1.2258 -0.7493
H 1.7214 -2.5134 0.6459
C -0.4697 0.6295 -0.8651
F -0.2850 -3.2494 3.1783
C -0.6897 -0.8438 -1.2873
C -1.5412 1.1417 0.1376
H -0.5756 -0.8992 1.8133
C 0.2761 -2.1655 3.7318
H -0.8330 -1.0075 -2.3506
C 0.7289 -2.0844 0.5128
H -1.5061 -1.3012 -0.7336
H 0.1816 0.1170 -3.8792
F -0.7232 -1.3958 4.1619
Cl 0.8071 1.6006 2.1300
H 0.7204 1.7741 -4.2531
H 0.0013 -2.8920 0.4782
O -1.6880 1.8804 -2.7924
H -2.3925 2.9427 -0.5643
C 0.4816 -1.0987 1.6553
C 1.2062 0.1549 1.1887
C -1.8143 2.6060 0.2971
O 0.3399 2.9411 -1.8066
O -2.1506 0.3058 0.7656
S -0.3624 1.7728 -2.2538
H -2.3916 2.7466 1.2053
C 0.6528 1.0087 -3.4819
C 0.9492 0.2516 -0.3098
H 1.6389 0.7936 -3.0835
H 2.2738 -0.0121 1.3324
O 1.0901 -1.5262 2.8778
Cl 1.8058 -1.8770 -1.9841
F 0.9904 -2.5492 4.7715
H -0.8949 3.1827 0.3189
H 1.7501 0.7912 -0.8080
SMILES: CC(=O)[C@]1(S(C)(=O)=O)C[C@]2(Cl)C[C@@H](OC(F)(F)F)[C@H](Cl)[C@@H]21

34
C11H13Cl2F3O4S
C -0.0177 -0.8067 -1.2039
F -0.4538 3.0598 4.6149
H 0.9515 -0.9101 0.5542
H 1.0764 -2.1506 -3.3786
C 1.1210 0.2348 -1.5524
H 1.9582 2.3235 1.1271
O -1.1142 -0.6850 -3.5590
C -0.4904 -0.0103 1.6079
C 0.1130 -0.2690 0.2463
C 0.8341 0.9729 -0.2150
F -0.6157 0.9084 4.5472
H 2.5493 0.6517 1.0439
Cl -2.0723 0.7875 1.6781
C 1.6624 1.2849 1.0193
H -2.0608 1.5109 -2.2468
O -2.2598 -1.9419 -1.7437
C 0.1194 1.9600 4.1748
H 2.0949 -0.2552 -1.5691
C 0.7022 0.8744 2.1899
H -0.6005 -0.9164 2.1931
H 1.2427 0.2607 2.9091
S -1.5341 -0.7855 -2.1891
Cl -0.1810 2.4134 -0.5572
H -2.7026 0.7046 -0.7732
C 0.6942 -2.8784 -2.6659
O 0.8312 -2.8417 -0.2965
H -0.2718 -3.2128 -3.0421
H 1.3636 -3.7274 -2.5695
H 0.9775 0.8160 -2.4577
F 1.3041 1.8273 4.7866
H -3.4508 0.3897 -2.3665
O 0.2500 2.0558 2.8418
C -2.5260 0.6223 -1.8395
C 0.5058 -2.2675 -1.3083
SMILES: CC(=O)[C@]1(S(C)(=O)=O)C[C@]2(Cl)C[C@@H](OC(F)(F)F)[C@@H](Cl)[C@H]21